**Vibrations (computed, isolated molecules, harmonic)**

CC(=O)N[C@@H]1O[C@@H]1CC#N, C6H8N2O2

Harmonic vibrations (cm^-1): 53, 85, 93, 110, 152, 166, 245, 321, 359, 378, 386, 444, 535, 601, 642, 742, 783, 853, 922, 938, 968, 1003, 1057, 1066, 1107, 1144, 1194, 1268, 1273, 1326, 1374, 1399, 1404, 1459, 1480, 1494, 1499, 1535, 1755, 2303, 3052, 3064, 3115, 3128, 3141, 3152, 3173, 3639
Zero-point energy: 87.7 kcal/mol
Entropy at 298.15 K (vibrations below 60 cm^-1 counted as 60): 419.8 J/(mol K)
Rotational constants (GHz): 1.834, 1.282, 1.018

CC(=O)N[C@@H]1O[C@H]1Cc1ccccc1, C11H13NO2

Harmonic vibrations (cm^-1): 28, 29, 39, 52, 76, 88, 151, 238, 258, 313, 320, 374, 382, 411, 450, 499, 526, 597, 620, 628, 646, 713, 756, 818, 856, 864, 867, 935, 974, 988, 994, 1010, 1016, 1018, 1051, 1061, 1065, 1107, 1124, 1161, 1173, 1189, 1206, 1220, 1226, 1263, 1282, 1311, 1345, 1369, 1376, 1406, 1477, 1481, 1486, 1493, 1504, 1536, 1552, 1633, 1654, 1741, 3043, 3060, 3091, 3139, 3146, 3150, 3160, 3171, 3173, 3186, 3196, 3207, 3657
Zero-point energy: 139.2 kcal/mol
Entropy at 298.15 K (vibrations below 60 cm^-1 counted as 60): 492.0 J/(mol K)
Rotational constants (GHz): 1.163, 0.394, 0.311